# Isomers (computed, gas phase, 298.15 K)

## C8H14O4 (±0.5 kcal/mol)

isomer: relative enthalpy (kcal/mol)
CC[C@@H](C)OC(=O)CCC(=O)O: 0.0
CCC(=O)O[C@@H](C)CCC(=O)O: 0.4
CC(C)COC(=O)CCC(=O)O: 2.0
CC(C)(C)COC(=O)CC(=O)O: 3.3
CC(C)(C)CC(=O)OCC(=O)O: 4.5
CC(=O)OCOC(=O)CC(C)C: 10.8
CC(=O)OCC(=O)OCC(C)C: 13.7
COC(=O)CC(=O)OCC(C)C: 15.9
COC(=O)COC(=O)CC(C)C: 16.4
COCCOC(=O)CCC(C)=O: 34.4
COC[C@@H](C)OC(=O)C[C@@H]1CO1: 62.5
COCC(=O)O[C@@H](C)C[C@H]1CO1: 62.9

## C5H6N2O3 (±0.2 kcal/mol)

O=C1NC(=O)[C@@H]([C@H]2CO2)N1: 0.0
O=C1NC(=O)[C@@H]([C@@H]2CO2)N1: 0.7

## C18H33N3O2 (±0.3 kcal/mol)

CC(=O)N[C@@H]1CN[C@@H](CCC[C@H]2CCCCC[C@@H]2NC(C)=O)C1: 0.0
CC(=O)N[C@@H]1CN[C@@H](CCC[C@@H]2CCCCC[C@H]2NC(C)=O)C1: 2.0
CC(=O)N[C@@H]1CN[C@@H](CCC[C@H]2CCCCC[C@H]2NC(C)=O)C1: 3.1
CC(=O)N[C@@H]1CN[C@@H](CCC[C@@H]2CCCCC[C@@H]2NC(C)=O)C1: 3.6

## C13H10ClF3 (±0.3 kcal/mol)

FC(F)(F)/C=C/C=C/C=C/c1ccc(Cl)cc1: 0.0
FC(F)(F)/C=C/C=C\C=C\c1ccc(Cl)cc1: 1.5
FC(F)(F)/C=C/C=C/C=C\c1ccc(Cl)cc1: 2.5
FC(F)(F)/C=C/C=C\C=C/c1ccc(Cl)cc1: 4.1

## C14H19BN4O5 (±0.3 kcal/mol)

CCO[C@@H](C[C@@H](B(O)O)c1cncnn1)c1cocc1NC(C)=O: 0.0
CCO[C@@H](C[C@H](B(O)O)c1cncnn1)c1cocc1NC(C)=O: 0.9

## C8H9NO (±0.5 kcal/mol)

C=Cc1ccnc(CO)c1: 0.0
C=Cc1cncc(CO)c1: 4.4
O[C@@H]1C[C@@H]1c1ccncc1: 11.6
O=c1ccn(C2CC2)cc1: 14.0
C=C[C@@H]1C(=O)N[C@H]1C#CC: 43.0
C#C[C@@H]1NC(=O)[C@H]1C(=C)C: 43.9
N#CC[C@@H]1C=C([C@@H]2CO2)C1: 50.9
C#CCN(C=O)CC#CC: 64.6

## C9H11F3O2 (±0.2 kcal/mol)

CC(=O)[C@@H]1C[C@@H](C(F)(F)F)CCC1=O: 0.0
CC(=O)[C@@H]1C[C@H](C(F)(F)F)CCC1=O: 0.8

## C6H10O4 (±0.5 kcal/mol)

CC(=O)O[C@@H]1CO[C@@H](O)C1: 0.0
O=C(C=C(O)O)CCCO: 0.1
COC(=O)[C@@H](C=O)CCO: 11.3
CO[C@@](O)(CC=O)C(C)=O: 17.7
O=C(OCO)[C@@H](O)C1CC1: 19.6
C=C[C@@H](O)C(=O)OCCO: 20.6